# Dissociation curves (computed, isolated molecules, molecules kept rigid in the shapes that they have in contact, zero with the same shapes far apart, machine-learned potential, ±0.1 kcal/mol)

## O=C1C[C@@H]1Cl and water (O), O···H

distance (Å)	interaction energy (kcal/mol)
1.64	-1.7
1.84	-4.8
2.04	-5.4
2.24	-5.1
2.44	-4.4
2.74	-3.4
3.04	-2.5
3.54	-1.6
4.04	-1.1
5.04	-0.5
6.04	-0.3
8.04	-0.1

## benzonitrile (N#Cc1ccccc1) and dimethyl sulfone (CS(C)(=O)=O), N···S

distance (Å)	interaction energy (kcal/mol)
3.36	-6.0
3.56	-7.9
3.76	-8.4
3.96	-8.1
4.16	-7.4
4.46	-6.2
4.76	-5.0
5.26	-3.4
5.76	-2.4
6.76	-1.3
7.76	-0.8
9.76	-0.4

## CCCCCN and chloroform (ClC(Cl)Cl), C···Cl

distance (Å)	interaction energy (kcal/mol)
3.30	-3.5
3.50	-6.5
3.70	-7.3
3.90	-6.9
4.10	-6.0
4.40	-4.7
4.70	-3.5
5.20	-2.1
5.70	-1.3
6.70	-0.6
7.70	-0.3
9.70	-0.1

## O[C@@H](Cl)C(F)F and acetylene (C#C), H···C

distance (Å)	interaction energy (kcal/mol)
1.96	-1.7
2.16	-3.7
2.36	-4.1
2.56	-3.9
2.76	-3.4
3.06	-2.5
3.36	-1.8
3.86	-1.0
4.36	-0.6
5.36	-0.2
6.36	-0.1
8.36	0.0

## C=C/C=N/OC and dimethyl sulfide (CSC), H···S

distance (Å)	interaction energy (kcal/mol)
2.34	-2.3
2.54	-4.1
2.74	-4.6
2.94	-4.3
3.14	-3.8
3.44	-3.0
3.74	-2.2
4.24	-1.3
4.74	-0.8
5.74	-0.3
6.74	-0.2
8.74	-0.1

## C[C@@H](C#N)CF and uracil (O=c1cc[nH]c(=O)[nH]1), N···H

distance (Å)	interaction energy (kcal/mol)
1.67	-4.0
1.87	-7.9
2.07	-8.8
2.27	-8.3
2.47	-7.3
2.77	-5.6
3.07	-4.3
3.57	-2.6
4.07	-1.6
5.07	-0.7
6.07	-0.3
8.07	-0.1